# Geometry (computed, isolated molecules, Å, at the energy minimum)

30
C15H14O
C 1.44 -2.23 2.33
C -0.09 -0.79 -1.51
H 3.07 -0.95 5.02
H 0.20 -2.56 0.62
C -0.81 -0.38 -2.62
H 2.40 -2.57 4.85
O -2.26 0.53 -4.82
H 0.51 -1.69 -1.55
C -2.31 1.20 -3.81
C -1.58 1.55 -1.41
H -0.79 -0.95 -3.54
C -0.86 1.14 -0.29
C 2.91 -1.76 4.32
H -3.90 2.39 -2.97
C 0.66 -0.47 0.86
C 0.73 -1.82 1.21
C 1.33 0.45 1.66
H -2.17 2.46 -1.35
H -3.63 2.60 -4.72
C -3.14 2.46 -3.76
C -0.11 -0.03 -0.33
C 2.05 0.04 2.78
H -0.91 1.72 0.62
H -2.52 3.32 -3.54
H 3.89 -2.13 4.02
H 1.30 1.50 1.40
C 2.12 -1.31 3.13
C -1.56 0.80 -2.58
H 2.56 0.77 3.38
H 1.47 -3.28 2.59

Structure: CC(=O)c1ccc(-c2ccc(C)cc2)cc1

32
C13H17NO
O 0.39 -2.61 0.18
H 2.24 -0.01 4.14
C -2.31 1.52 -3.88
H 0.45 2.08 2.70
C 1.72 0.39 2.02
C 1.55 -1.07 1.71
C -2.31 2.76 -3.24
C 0.73 1.06 2.92
H 1.97 -3.66 1.04
H -1.47 -1.34 -0.98
C 2.12 0.78 3.42
H -0.08 0.45 3.30
H 2.79 1.61 3.54
H 1.14 -1.58 2.59
C 0.89 -3.67 0.98
H 2.11 0.99 1.21
C -0.64 -0.70 -1.30
C 0.67 -1.32 0.52
H -2.73 3.62 -3.74
H -1.75 -0.55 -3.74
N 0.20 -0.37 -0.16
C -1.75 2.88 -1.98
H -1.75 3.84 -1.48
H -2.73 1.42 -4.87
H -0.76 1.86 -0.36
C -1.20 1.77 -1.34
C -1.20 0.53 -1.97
H -0.08 -1.29 -2.03
H 2.53 -1.54 1.53
H 0.47 -3.64 1.99
C -1.76 0.42 -3.24
H 0.56 -4.59 0.49

Structure: CO/C(CC1CC1)=N\Cc1ccccc1